Bonds broken and formed (computed, isolated molecules, 298.15 K, bond dissociation enthalpies in kJ/mol, machine-learned potential, ±2 kJ/mol):

O=S(=O)(NCBr)c1cccc(F)c1 + N (ammonia) -> NF + O=S(=O)(NCBr)c1ccccc1: ΔH 210.4 kJ/mol
  broken: F-C in O=S(=O)(NCBr)c1cccc(F)c1 527.7, N-H in N (ammonia) 448.6
  formed: F-N in NF 291.8, C-H in O=S(=O)(NCBr)c1ccccc1 474.1

O=Cc1ccc2nc(C(=O)O)[nH]c2c1 + Cl (hydrogen chloride) -> O=C(O)c1nc2ccc(Cl)cc2[nH]1 + C=O (formaldehyde): ΔH 74.9 kJ/mol
  broken: C-C in O=Cc1ccc2nc(C(=O)O)[nH]c2c1 416.5, Cl-H in Cl (hydrogen chloride) 431.1
  formed: C-Cl in O=C(O)c1nc2ccc(Cl)cc2[nH]1 404.2, C-H in C=O (formaldehyde) 368.5